Calculated tautomers (isolated molecules, 298.15 K, ±1.5 to 3 kJ/mol):

tautomer A,tautomer B,ΔH (A to B) (kJ/mol),ΔG (A to B) (kJ/mol)
C=C(O)COC(=O)Cc1ccc(C(F)(F)F)cc1,CC(=O)COC(=O)Cc1ccc(C(F)(F)F)cc1,-42,-46
C=C(O)COC(O)=Cc1ccc(C(F)(F)F)cc1,CC(=O)COC(=O)Cc1ccc(C(F)(F)F)cc1,-138,-139
CC(=O)COC(O)=Cc1ccc(C(F)(F)F)cc1,CC(=O)COC(=O)Cc1ccc(C(F)(F)F)cc1,-86,-87
CC(O)=COC(O)=Cc1ccc(C(F)(F)F)cc1,CC(=O)COC(=O)Cc1ccc(C(F)(F)F)cc1,-133,-133
C#CCCC(O)=NO,C#CCCC(=O)NO,-9,-8
C#CCC=C(O)NO,C#CCCC(=O)NO,-98,-97
C#CCCC(O)N=O,C#CCCC(=O)NO,-106,-104